Calculated isomers (isolated molecules, 298.15 K, ±0.9 kJ/mol)

C17H25N3O4

| isomer | enthalpy above the lowest of these (kJ/mol) |
| --- | --- |
| CN(CC(=O)O)[C@]1(C(=O)Oc2ncc[nH]2)CCC[C@@H]2CCCC[C@@H]21 | 0.0 |
| CN(CC(=O)O)[C@]1(C(=O)Oc2ncc[nH]2)CCC[C@H]2CCCC[C@H]21 | 6.1 |
| CN(CC(=O)O)[C@]1(C(=O)Oc2ncc[nH]2)CCC[C@H]2CCCC[C@@H]21 | 18.5 |
| CN(CC(=O)O)[C@]1(C(=O)Oc2ncc[nH]2)CCC[C@@H]2CCCC[C@H]21 | 27.2 |

C7H13BO2

| isomer | enthalpy above the lowest of these (kJ/mol) |
| --- | --- |
| OB(O)[C@]12CCC[C@H]1CC2 | 0.0 |
| OB(O)[C@]12CCC[C@@H]1CC2 | 111.9 |

C10H18O

| isomer | enthalpy above the lowest of these (kJ/mol) |
| --- | --- |
| CC(C)/C=C/C(=O)CC(C)C | 0.0 |
| CC(C)/C=C\C(=O)CC(C)C | 7.8 |